**Computed isomers of C10H16S2 (gas phase, 298.15 K, ±0.9 kJ/mol)**

isomer	enthalpy above the lowest of these (kJ/mol)
C1C[C@H]2C[C@H]3CC[C@@H]3S[C@@H]2CS1	20
C1C[C@H]2C[C@H]3CC[C@H]3S[C@@H]2CS1	0
C1C[C@H]2C[C@H]3CC[C@@H]3S[C@H]2CS1	28
C1C[C@H]2C[C@@H]3CC[C@H]3S[C@H]2CS1	39